Bond strengths of NC(F)C(=O)NCC(=O)O, computed (isolated molecules, 298.15 K, machine-learned potential, ±0.02 eV)

bond: radicals formed; bond dissociation enthalpy (eV)
C-N: [NH2] (amino radical) + O=C(O)CNC(=O)[CH]F; 3.782
C-F: N[CH]C(=O)NCC(=O)O + [F] (fluorine atom); 4.459
C-C: N[CH]F + O=[C]NCC(=O)O; 3.696
C-N: NC(F)[C]=O + [NH]CC(=O)O; 4.240
C-N: [NH]C(=O)C(N)F + [CH2]C(=O)O; 4.003
C-C: [CH2]NC(=O)C(N)F + O=[C]O; 3.670
C-O: NC(F)C(=O)NC[C]=O + [OH] (hydroxyl radical); 4.745
N-H: [NH]C(F)C(=O)NCC(=O)O + [H] (hydrogen atom); 4.385
C-H: N[C](F)C(=O)NCC(=O)O + [H] (hydrogen atom); 3.783
N-H: NC(F)C(=O)[N]CC(=O)O + [H] (hydrogen atom); 4.747
C-H: NC(F)C(=O)N[CH]C(=O)O + [H] (hydrogen atom); 3.689
O-H: NC(F)C(=O)NCC([O])=O + [H] (hydrogen atom); 4.781